## Proton affinities (calculated, isolated molecules, 298.15 K, machine-learned potential, ±0.02 eV)

### [N-]=[N+]=NC(=O)CCCl

ion formed: atom; proton affinity (eV)
- [N-]=[N+]=NC(=[OH+])CCCl: O; 8.519

### C=CC=C(C(=O)C(F)F)C(C)(C)C

- C=CC=C(C(=[OH+])C(F)F)C(C)(C)C: O; 8.638

### CCCC(=O)Nc1cccc(S)c1

- CCCC(=[OH+])Nc1cccc(S)c1: O; 9.253
- CCCC(=O)Nc1cccc([SH2+])c1: S; 8.402

### C#CCNS(=O)(=O)c1cccc(N)c1

- C#CCNS(=O)(=O)c1cccc([NH3+])c1: N; 8.894
- C#CCNS(=O)(=[OH+])c1cccc(N)c1: O; 8.655